Bond strengths of COCPCCl (calculated, isolated molecules, 298.15 K, from a machine-learned potential, ±0.4 kcal/mol)

bond,radicals formed,bond dissociation enthalpy (kcal/mol)
C-H,[CH2]OCPCCl + [H] (hydrogen atom),96.7
C-H,COCP[CH]Cl + [H] (hydrogen atom),95.8
C-H,CO[CH]PCCl + [H] (hydrogen atom),91.4
P-H,COC[P]CCl + [H] (hydrogen atom),81.9
C-O,C[O] (methoxy radical) + [CH2]PCCl,79.9
C-Cl,[CH2]PCOC + [Cl] (chlorine atom),79.8
C-O,[CH3] (methyl radical) + [O]CPCCl,77.5
C-P,COC[PH] + [CH2]Cl,70.8
C-P,[CH2]OC + [PH]CCl,68.5